**Bond dissociation enthalpies of CC(=O)N1CCC(F)C1 (calculated, isolated molecules, 298.15 K, ±0.02 eV)**

bond	radicals formed	bond dissociation enthalpy (eV)
C-C	[CH3] (methyl radical) + O=[C]N1CCC(F)C1	3.816
C-H	CC(=O)N1[CH]C(F)CC1 + [H] (hydrogen atom)	3.894
C-N	C[C]=O (acetyl radical) + FC1CC[N]C1	3.915
C-H	CC(=O)N1[CH]CC(F)C1 + [H] (hydrogen atom)	3.968
C-H	[CH2]C(=O)N1CCC(F)C1 + [H] (hydrogen atom)	4.278
C-H	CC(=O)N1C[CH]C(F)C1 + [H] (hydrogen atom)	4.346
C-H	CC(=O)N1CC[C](F)C1 + [H] (hydrogen atom)	4.382
C-F	CC(=O)N1C[CH]CC1 + [F] (fluorine atom)	4.943